Distorted molecules, computed positions (Å) and forces (meV/Å, ±9). Atoms in the order of the SMILES, hydrogens last

# CS(=O)(=O)[C@H]1C(=O)OC[C@H]1S

Energy above the relaxed shape: 1433 meV

Positions:
C1 -1.933 -1.192 -1.224
S2 -0.943 0.246 -0.990
O3 0.208 0.161 -1.846
O4 -1.800 1.388 -1.054
C5 -0.335 0.114 0.702
C6 0.281 -1.265 0.939
O7 -0.432 -2.494 1.144
O8 1.620 -1.178 0.941
C9 2.046 0.167 0.647
C10 0.850 1.044 1.000
S11 0.937 2.713 0.329
H12 -2.385 -1.048 -2.204
H13 -2.699 -1.225 -0.455
H14 -1.315 -2.082 -1.202
H15 -1.196 0.264 1.350
H16 2.917 0.382 1.258
H17 2.292 0.231 -0.409
H18 0.843 1.204 2.078
H19 0.924 2.365 -0.963

Forces:
C1 -5 20 -10
S2 -172 -159 -236
O3 53 38 40
O4 46 45 51
C5 -226 -617 227
C6 -3029 -6475 1128
O7 4544 7788 -1311
O8 -1314 -780 86
C9 5 336 -38
C10 96 -66 20
S11 -18 -19 18
H12 6 25 -10
H13 16 -13 8
H14 5 -1 41
H15 14 4 -29
H16 -4 -59 10
H17 -19 -57 5
H18 1 2 24
H19 -2 -11 -23

# O=C(CCO)C(=O)B(O)O

Energy above the relaxed shape: 822 meV

Positions:
O1 0.292 1.478 1.183
C2 -0.251 0.548 0.616
C3 -1.564 0.682 -0.099
C4 -1.310 1.100 -1.548
O5 -0.393 0.241 -2.198
C6 0.457 -0.812 0.599
O7 -0.109 -1.765 0.087
B8 1.934 -0.995 1.250
O9 2.592 0.013 1.845
O10 2.600 -2.102 1.258
H11 -2.093 -0.270 -0.076
H12 -2.156 1.446 0.403
H13 -0.856 2.088 -1.569
H14 -2.261 1.148 -2.082
H15 -0.714 -0.661 -2.123
H16 2.060 0.818 1.824
H17 1.890 -2.832 0.718

Forces:
O1 -62 -40 -49
C2 48 90 58
C3 19 1 10
C4 8 -3 19
O5 18 14 -3
C6 154 -225 -4
O7 29 -93 -10
B8 -461 2699 533
O9 -344 1105 152
O10 -2699 -6419 -3069
H11 -17 -12 -4
H12 13 -17 1
H13 1 6 1
H14 -20 -1 -18
H15 -10 -22 -4
H16 96 64 59
H17 3229 2851 2327